## Reaction enthalpies from bond strengths, calculated (gas phase, 298.15 K, bond dissociation enthalpies in kcal/mol, machine-learned potential, ±0.6 kcal/mol)

CC(=O)CNS(=O)(=O)c1cccc(Br)c1 + Br → CC(=O)Br + CNS(=O)(=O)c1cccc(Br)c1; broken C-C in CC(=O)CNS(=O)(=O)c1cccc(Br)c1 80.0, Br-H in Br 87.2; formed C-Br in CC(=O)Br 69.3, C-H in CNS(=O)(=O)c1cccc(Br)c1 95.9; ΔH 167.2 - 165.2 = 2.0 kcal/mol